## Proton affinities, computed (gas phase, 298.15 K, from a machine-learned potential, ±0.5 kcal/mol)

### Cc1cn[nH]n1

ion formed: atom, proton affinity (kcal/mol)
Cc1cn[nH][nH+]1: N, 203.2
Cc1c[nH+][nH]n1: N, 202.0

### Cc1cnc(C#N)o1

Cc1c[nH+]c(C#N)o1: N, 200.4
Cc1cnc(C#[NH+])o1: N, 184.8

### Cc1cnc(C(C)C)o1

Cc1c[nH+]c(C(C)C)o1: N, 224.2